# Computed isomers (isolated molecules, 298.15 K)

## C10H15NO3S (±3 kJ/mol)

{"isomer": "CC(C)CS(=O)(=O)c1ccccc1NO", "delta_h_relative_to_the_lowest_isomer_listed_kj_per_mol": 145}
{"isomer": "CCc1cccc(S(=O)(=O)NCOC)c1", "delta_h_relative_to_the_lowest_isomer_listed_kj_per_mol": 52}
{"isomer": "COCNS(=O)(=O)CCc1ccccc1", "delta_h_relative_to_the_lowest_isomer_listed_kj_per_mol": 41}
{"isomer": "O=S(=O)(c1cc[nH]c1)[C@@H]1CCC[C@H]1CO", "delta_h_relative_to_the_lowest_isomer_listed_kj_per_mol": 31}
{"isomer": "CS(=O)(=O)C[C@@H](CO)c1ccc(N)cc1", "delta_h_relative_to_the_lowest_isomer_listed_kj_per_mol": 0}

## C6H10N2O2 (±0.8 kJ/mol)

{"isomer": "CC(=O)N[C@@H](C=O)/C=C/N", "delta_h_relative_to_the_lowest_isomer_listed_kj_per_mol": 15}
{"isomer": "CC(=O)N[C@@H](C=O)/C=C\\N", "delta_h_relative_to_the_lowest_isomer_listed_kj_per_mol": 0}

## C9H12O (±1.9 kJ/mol)

{"isomer": "C(#CC1CCC1)C[C@@H]1CO1", "delta_h_relative_to_the_lowest_isomer_listed_kj_per_mol": 218}
{"isomer": "C#CC1=CCC[C@@H]1COC", "delta_h_relative_to_the_lowest_isomer_listed_kj_per_mol": 117}
{"isomer": "CC#CCC(=O)CC1CC1", "delta_h_relative_to_the_lowest_isomer_listed_kj_per_mol": 107}
{"isomer": "C#CC[C@@H](C=O)CC(=C)C", "delta_h_relative_to_the_lowest_isomer_listed_kj_per_mol": 103}
{"isomer": "C=C(/C=C/C=O)C1CCC1", "delta_h_relative_to_the_lowest_isomer_listed_kj_per_mol": 48}
{"isomer": "C=C/C=C(\\C(=C)C)C(C)=O", "delta_h_relative_to_the_lowest_isomer_listed_kj_per_mol": 0}

## C5H5F3 (±1.5 kJ/mol)

{"isomer": "FC(F)C1=C[C@@H](F)C1", "delta_h_relative_to_the_lowest_isomer_listed_kj_per_mol": 90}
{"isomer": "FC1=C[C@@H](C(F)F)C1", "delta_h_relative_to_the_lowest_isomer_listed_kj_per_mol": 74}
{"isomer": "FC(F)(F)C1=CCC1", "delta_h_relative_to_the_lowest_isomer_listed_kj_per_mol": 39}
{"isomer": "C=C(F)/C=C/C(F)F", "delta_h_relative_to_the_lowest_isomer_listed_kj_per_mol": 39}
{"isomer": "FC(F)(F)[C@@H]1C=CC1", "delta_h_relative_to_the_lowest_isomer_listed_kj_per_mol": 32}
{"isomer": "C=CC(=C)C(F)(F)F", "delta_h_relative_to_the_lowest_isomer_listed_kj_per_mol": 0}